# Enthalpies of isomers (computed, isolated molecules, 298.15 K)

## C9H16N2O (±0.5 kcal/mol)

| isomer | relative enthalpy (kcal/mol) |
| --- | --- |
| NC(=O)N1CCC(C2CC2)CC1 | 0.0 |
| NC(=O)[C@@H]1CCC[C@H](C2CC2)N1 | 2.0 |

## C8H8Cl2N2O3 (±0.2 kcal/mol)

| isomer | relative enthalpy (kcal/mol) |
| --- | --- |
| O=C(Cl)n1cc(/C=N/O)c(CCl)c1CO | 0.0 |
| O=C(Cl)n1cc(/C=N\O)c(CCl)c1CO | 0.1 |